# Calculated heats of reaction (isolated molecules, 298.15 K, ±0.6 kcal/mol)

reaction: type | ΔH (kcal/mol) | Gibbs energy of reaction (kcal/mol)
COCC1CSCS1 + ClCl -> COCC1SCSC1Cl + Cl: chlorination of a saturated carbon | -28.3 | -27.3
CPC(C)(C)C + C -> CC + CPC(C)C: exchange of groups with methane | 4.3 | 3.0
COC=CSC + [H][H] -> COCCSC: hydrogenation of the C=C bond | -26.7 | -17.4
Nc1ccc(F)o1 + ClCl -> Nc1oc(F)cc1Cl + Cl: chlorination of the aromatic ring | -26.7 | -26.3
NC(=O)C=C=CCS + [H][H] -> NC(=O)CC=CCS: hydrogenation of the C=C bond | -38.8 | -30.2
c1nc2c(o1)CCNC2 + ClCl -> ClC1NCCc2ocnc21 + Cl: chlorination of a saturated carbon | -30.7 | -30.3
COC1CCC1=O + ClCl -> COC1C(=O)CC1Cl + Cl: chlorination of a saturated carbon | -28.8 | -28.4
CCN1CCOC(N)C1 + ClCl -> CCN1CCOC(N)C1Cl + Cl: chlorination of a saturated carbon | -35.1 | -34.4
C=CC=CNCC=C + O -> C=CCNC(O)CC=C: addition of water to the C=C bond | -6.5 | 4.7
C=CC(CF)OC(C)=O + BrBr -> CC(=O)OC(CF)C(Br)CBr: addition of bromine to the C=C bond | -28.9 | -16.8
CC=CCOC + Cl -> COCCC(C)Cl: addition of hydrogen chloride to the C=C bond | -17.4 | -6.4
CC#CC1CCC1CN + [H][H] -> CC=CC1CCC1CN: hydrogenation of the C#C bond to C=C | -38.5 | -28.7